**Computed bond dissociation enthalpy by substituent (gas phase, 298.15 K, from a machine-learned potential, ±2 kJ/mol)**

| substituent | molecule | product | bond dissociation enthalpy (kJ/mol) |
| --- | --- | --- | --- |
| tert-butyl | CC(C)(C)c1cncc(C=O)c1 | CC(C)(C)c1[c]c(C=O)cnc1 + [H] | 470 |
| carbamoyl | NC(=O)c1cncc(C=O)c1 | NC(=O)c1[c]c(C=O)cnc1 + [H] | 470 |
| acetyl | CC(=O)c1cncc(C=O)c1 | CC(=O)c1[c]c(C=O)cnc1 + [H] | 471 |
| phenyl | O=Cc1cncc(-c2ccccc2)c1 | O=Cc1[c]c(-c2ccccc2)cnc1 + [H] | 471 |
| isopropyl | CC(C)c1cncc(C=O)c1 | CC(C)c1[c]c(C=O)cnc1 + [H] | 472 |
| dimethylamino | CN(C)c1cncc(C=O)c1 | CN(C)c1[c]c(C=O)cnc1 + [H] | 472 |
| methyl | Cc1cncc(C=O)c1 | Cc1[c]c(C=O)cnc1 + [H] | 473 |
| ethyl | CCc1cncc(C=O)c1 | CCc1[c]c(C=O)cnc1 + [H] | 474 |
| H | 3-formylpyridine, O=Cc1cccnc1 | O=Cc1[c]ccnc1 + [H] | 474 |
| aminomethyl | NCc1cncc(C=O)c1 | NCc1[c]c(C=O)cnc1 + [H] | 474 |
| acetamido | CC(=O)Nc1cncc(C=O)c1 | CC(=O)Nc1[c]c(C=O)cnc1 + [H] | 474 |
| benzyl | O=Cc1cncc(Cc2ccccc2)c1 | O=Cc1[c]c(Cc2ccccc2)cnc1 + [H] | 474 |
| hydroxymethyl | O=Cc1cncc(CO)c1 | O=Cc1[c]c(CO)cnc1 + [H] | 475 |
| acetoxy | CC(=O)Oc1cncc(C=O)c1 | CC(=O)Oc1[c]c(C=O)cnc1 + [H] | 476 |
| cyclopropyl | O=Cc1cncc(C2CC2)c1 | O=Cc1[c]c(C2CC2)cnc1 + [H] | 476 |
| formyl | O=Cc1cncc(C=O)c1 | O=Cc1[c]c(C=O)cnc1 + [H] | 477 |
| ethynyl | C#Cc1cncc(C=O)c1 | C#Cc1[c]c(C=O)cnc1 + [H] | 477 |
| vinyl | C=Cc1cncc(C=O)c1 | C=Cc1[c]c(C=O)cnc1 + [H] | 477 |
| mercapto | O=Cc1cncc(S)c1 | O=Cc1[c]c(S)cnc1 + [H] | 477 |
| methylthio | CSc1cncc(C=O)c1 | CSc1[c]c(C=O)cnc1 + [H] | 477 |
| carboxy | O=Cc1cncc(C(=O)O)c1 | O=Cc1[c]c(C(=O)O)cnc1 + [H] | 478 |
| methoxycarbonyl | COC(=O)c1cncc(C=O)c1 | COC(=O)c1[c]c(C=O)cnc1 + [H] | 478 |
| methoxy | COc1cncc(C=O)c1 | COc1[c]c(C=O)cnc1 + [H] | 479 |
| methylsulfonyl | CS(=O)(=O)c1cncc(C=O)c1 | CS(=O)(=O)c1[c]c(C=O)cnc1 + [H] | 479 |
| bromo | O=Cc1cncc(Br)c1 | O=Cc1[c]c(Br)cnc1 + [H] | 480 |
| trifluoromethyl | O=Cc1cncc(C(F)(F)F)c1 | O=Cc1[c]c(C(F)(F)F)cnc1 + [H] | 480 |
| hydroxy | O=Cc1cncc(O)c1 | O=Cc1[c]c(O)cnc1 + [H] | 480 |
| cyano | N#Cc1cncc(C=O)c1 | N#Cc1[c]c(C=O)cnc1 + [H] | 481 |
| amino | Nc1cncc(C=O)c1 | Nc1[c]c(C=O)cnc1 + [H] | 481 |
| fluoro | O=Cc1cncc(F)c1 | O=Cc1[c]c(F)cnc1 + [H] | 483 |
| chloro | O=Cc1cncc(Cl)c1 | O=Cc1[c]c(Cl)cnc1 + [H] | 487 |
| nitro | O=Cc1cncc([N+](=O)[O-])c1 | O=Cc1[c]c([N+](=O)[O-])cnc1 + [H] | 493 |

| substituent | molecule | product | bond dissociation enthalpy (kJ/mol) |
| --- | --- | --- | --- |
| phenyl | NC(=O)CNS(=O)(=O)Cc1ccccc1 | NC(=O)[CH]NS(=O)(=O)Cc1ccccc1 + [H] | 359 |
| amino | NCS(=O)(=O)NCC(N)=O | NCS(=O)(=O)N[CH]C(N)=O + [H] | 359 |
| tert-butyl | CC(C)(C)CS(=O)(=O)NCC(N)=O | CC(C)(C)CS(=O)(=O)N[CH]C(N)=O + [H] | 360 |
| H | CS(=O)(=O)NCC(N)=O | CS(=O)(=O)N[CH]C(N)=O + [H] | 360 |
| cyclopropyl | NC(=O)CNS(=O)(=O)CC1CC1 | NC(=O)[CH]NS(=O)(=O)CC1CC1 + [H] | 363 |
| methoxy | COCS(=O)(=O)NCC(N)=O | COCS(=O)(=O)N[CH]C(N)=O + [H] | 364 |
| bromo | NC(=O)CNS(=O)(=O)CBr | NC(=O)[CH]NS(=O)(=O)CBr + [H] | 364 |
| methylthio | CSCS(=O)(=O)NCC(N)=O | CSCS(=O)(=O)N[CH]C(N)=O + [H] | 365 |
| chloro | NC(=O)CNS(=O)(=O)CCl | NC(=O)[CH]NS(=O)(=O)CCl + [H] | 365 |
| acetamido | CC(=O)NCS(=O)(=O)NCC(N)=O | CC(=O)NCS(=O)(=O)N[CH]C(N)=O + [H] | 366 |
| benzyl | NC(=O)CNS(=O)(=O)CCc1ccccc1 | NC(=O)[CH]NS(=O)(=O)CCc1ccccc1 + [H] | 367 |
| fluoro | NC(=O)CNS(=O)(=O)CF | NC(=O)[CH]NS(=O)(=O)CF + [H] | 367 |
| formyl | NC(=O)CNS(=O)(=O)CC=O | NC(=O)[CH]NS(=O)(=O)CC=O + [H] | 368 |
| carboxy | NC(=O)CNS(=O)(=O)CC(=O)O | NC(=O)[CH]NS(=O)(=O)CC(=O)O + [H] | 368 |
| dimethylamino | CN(C)CS(=O)(=O)NCC(N)=O | CN(C)CS(=O)(=O)N[CH]C(N)=O + [H] | 368 |
| methoxycarbonyl | COC(=O)CS(=O)(=O)NCC(N)=O | COC(=O)CS(=O)(=O)N[CH]C(N)=O + [H] | 370 |
| methylsulfonyl | CS(=O)(=O)CS(=O)(=O)NCC(N)=O | CS(=O)(=O)CS(=O)(=O)N[CH]C(N)=O + [H] | 371 |
| cyano | N#CCS(=O)(=O)NCC(N)=O | N#CCS(=O)(=O)N[CH]C(N)=O + [H] | 372 |
| trifluoromethyl | NC(=O)CNS(=O)(=O)CC(F)(F)F | NC(=O)[CH]NS(=O)(=O)CC(F)(F)F + [H] | 372 |
| acetyl | CC(=O)CS(=O)(=O)NCC(N)=O | CC(=O)CS(=O)(=O)N[CH]C(N)=O + [H] | 372 |
| carbamoyl | NC(=O)CNS(=O)(=O)CC(N)=O | NC(=O)[CH]NS(=O)(=O)CC(N)=O + [H] | 372 |
| nitro | NC(=O)CNS(=O)(=O)C[N+](=O)[O-] | NC(=O)[CH]NS(=O)(=O)C[N+](=O)[O-] + [H] | 374 |
| aminomethyl | NCCS(=O)(=O)NCC(N)=O | NCCS(=O)(=O)N[CH]C(N)=O + [H] | 377 |
| hydroxy | NC(=O)CNS(=O)(=O)CO | NC(=O)[CH]NS(=O)(=O)CO + [H] | 378 |
| acetoxy | CC(=O)OCS(=O)(=O)NCC(N)=O | CC(=O)OCS(=O)(=O)N[CH]C(N)=O + [H] | 382 |
| mercapto | NC(=O)CNS(=O)(=O)CS | NC(=O)[CH]NS(=O)(=O)CS + [H] | 382 |
| isopropyl | CC(C)CS(=O)(=O)NCC(N)=O | CC(C)CS(=O)(=O)N[CH]C(N)=O + [H] | 383 |
| vinyl | C=CCS(=O)(=O)NCC(N)=O | C=CCS(=O)(=O)N[CH]C(N)=O + [H] | 384 |
| methyl | CCS(=O)(=O)NCC(N)=O | CCS(=O)(=O)N[CH]C(N)=O + [H] | 385 |
| ethyl | CCCS(=O)(=O)NCC(N)=O | CCCS(=O)(=O)N[CH]C(N)=O + [H] | 388 |
| hydroxymethyl | NC(=O)CNS(=O)(=O)CCO | NC(=O)[CH]NS(=O)(=O)CCO + [H] | 393 |